Computed conformers (isolated molecules, atoms numbered as in the SMILES, hydrogens last, from a machine-learned potential, ±0.1 kcal/mol)

NC(=O)CO/C=C/CCO:

conformer	shape	ΔE (kcal/mol)
1	H11-N1-C2-O3 8°; N1-C2-C4-O5 27°; C2-C4-O5-C6 76°; C4-O5-C6-C7 -5°; C6-C7-C8-C9 -109°	0.00
2	H11-N1-C2-O3 0°; N1-C2-C4-O5 0°; C2-C4-O5-C6 -180°; C4-O5-C6-C7 1°; C6-C7-C8-C9 122°	0.59
3	H11-N1-C2-O3 180°; N1-C2-C4-O5 1°; C2-C4-O5-C6 -179°; C4-O5-C6-C7 -1°; C6-C7-C8-C9 -114°	0.81
4	H11-N1-C2-O3 -179°; N1-C2-C4-O5 -2°; C2-C4-O5-C6 179°; C4-O5-C6-C7 0°; C6-C7-C8-C9 112°	1.02
5	H11-N1-C2-O3 8°; N1-C2-C4-O5 25°; C2-C4-O5-C6 76°; C4-O5-C6-C7 -6°; C6-C7-C8-C9 -114°	1.47

NC(=O)CO/C=C\CCO:

conformer	shape	ΔE (kcal/mol)
1	H11-N1-C2-O3 -4°; N1-C2-C4-O5 8°; C2-C4-O5-C6 90°; C4-O5-C6-C7 -164°; C6-C7-C8-C9 102°; hydrogen bond N1-H···O10 2.17 Å	0.00
2	H11-N1-C2-O3 -2°; N1-C2-C4-O5 -7°; C2-C4-O5-C6 172°; C4-O5-C6-C7 -158°; C6-C7-C8-C9 8°; hydrogen bond N1-H···O10 2.20 Å	2.43
3	H11-N1-C2-O3 1°; N1-C2-C4-O5 -8°; C2-C4-O5-C6 -83°; C4-O5-C6-C7 163°; C6-C7-C8-C9 87°	3.33

NC(=O)CO/C=C/CO:

conformer	shape	ΔE (kcal/mol)
1	H10-N1-C2-O3 -1°; N1-C2-C4-O5 -1°; C2-C4-O5-C6 179°; C4-O5-C6-C7 0°; C6-C7-C8-O9 115°	0.00
2	H10-N1-C2-O3 176°; N1-C2-C4-O5 23°; C2-C4-O5-C6 78°; C4-O5-C6-C7 -5°; C6-C7-C8-O9 117°	0.74
3	H10-N1-C2-O3 -180°; N1-C2-C4-O5 -2°; C2-C4-O5-C6 179°; C4-O5-C6-C7 0°; C6-C7-C8-O9 -12°	1.26
4	H10-N1-C2-O3 0°; N1-C2-C4-O5 1°; C2-C4-O5-C6 -180°; C4-O5-C6-C7 0°; C6-C7-C8-O9 2°	1.31
5	H10-N1-C2-O3 170°; N1-C2-C4-O5 26°; C2-C4-O5-C6 76°; C4-O5-C6-C7 -5°; C6-C7-C8-O9 2°	1.66

NC(=O)CO/C=C/O:

conformer	shape	ΔE (kcal/mol)
1	H9-N1-C2-O3 1°; N1-C2-C4-O5 0°; C2-C4-O5-C6 179°; C4-O5-C6-C7 0°; C6-C7-O8-H15 0°	0.00
2	H9-N1-C2-O3 0°; N1-C2-C4-O5 -1°; C2-C4-O5-C6 180°; C4-O5-C6-C7 -2°; C6-C7-O8-H15 -149°	0.27
3	H9-N1-C2-O3 9°; N1-C2-C4-O5 30°; C2-C4-O5-C6 74°; C4-O5-C6-C7 -5°; C6-C7-O8-H15 -180°	0.55
4	H9-N1-C2-O3 179°; N1-C2-C4-O5 -1°; C2-C4-O5-C6 175°; C4-O5-C6-C7 129°; C6-C7-O8-H15 0°	0.56
5	H9-N1-C2-O3 176°; N1-C2-C4-O5 14°; C2-C4-O5-C6 80°; C4-O5-C6-C7 -150°; C6-C7-O8-H15 -1°	1.20

NC(=O)CO/C=C\O:

conformer	shape	ΔE (kcal/mol)
1	H9-N1-C2-O3 -176°; N1-C2-C4-O5 10°; C2-C4-O5-C6 83°; C4-O5-C6-C7 154°; C6-C7-O8-H15 -2°	0.00
2	H9-N1-C2-O3 0°; N1-C2-C4-O5 9°; C2-C4-O5-C6 80°; C4-O5-C6-C7 174°; C6-C7-O8-H15 -4°	0.04
3	H9-N1-C2-O3 -177°; N1-C2-C4-O5 6°; C2-C4-O5-C6 -169°; C4-O5-C6-C7 -137°; C6-C7-O8-H15 2°	0.05
4	H9-N1-C2-O3 -176°; N1-C2-C4-O5 -11°; C2-C4-O5-C6 -83°; C4-O5-C6-C7 130°; C6-C7-O8-H15 -179°	1.86
5	H9-N1-C2-O3 -179°; N1-C2-C4-O5 2°; C2-C4-O5-C6 -177°; C4-O5-C6-C7 164°; C6-C7-O8-H15 -177°	3.04

NC(=O)CO/C=C/c1ccc(N)cc1:

conformer	shape	ΔE (kcal/mol)
1	H15-N1-C2-O3 179°; N1-C2-C4-O5 2°; C2-C4-O5-C6 178°; C4-O5-C6-C7 2°; C6-C7-C8-C9 27°	0.00
2	H15-N1-C2-O3 -8°; N1-C2-C4-O5 -24°; C2-C4-O5-C6 -77°; C4-O5-C6-C7 7°; C6-C7-C8-C9 26°	0.19
3	H15-N1-C2-O3 171°; N1-C2-C4-O5 26°; C2-C4-O5-C6 76°; C4-O5-C6-C7 -6°; C6-C7-C8-C9 7°	0.42
4	H15-N1-C2-O3 -1°; N1-C2-C4-O5 9°; C2-C4-O5-C6 79°; C4-O5-C6-C7 -175°; C6-C7-C8-C9 -22°	1.43
5	H15-N1-C2-O3 -180°; N1-C2-C4-O5 -2°; C2-C4-O5-C6 171°; C4-O5-C6-C7 154°; C6-C7-C8-C9 -21°	1.61